# Computed conformers of O=CC/C=C\c1ccccc1 (isolated molecules, atoms numbered as in the SMILES, hydrogens last, from a machine-learned potential, ±0.1 kcal/mol)

| conformer | shape | ΔE (kcal/mol) |
| --- | --- | --- |
| 1 | O1-C2-C3-C4 118°; C2-C3-C4-C5 -103°; C4-C5-C6-C7 37° | 0.00 |
| 2 | O1-C2-C3-C4 6°; C2-C3-C4-C5 -106°; C4-C5-C6-C7 47° | 0.33 |
| 3 | O1-C2-C3-C4 -119°; C2-C3-C4-C5 -108°; C4-C5-C6-C7 -136° | 0.53 |
| 4 | O1-C2-C3-C4 115°; C2-C3-C4-C5 124°; C4-C5-C6-C7 45° | 0.86 |
| 5 | O1-C2-C3-C4 156°; C2-C3-C4-C5 -43°; C4-C5-C6-C7 146° | 1.28 |